Conformers, computed (gas phase, atoms numbered as in the SMILES, hydrogens last, machine-learned potential, ±0.4 kJ/mol):

Cc1ccc(/C=C/C=C\CC(=O)O)cc1:

conformer: shape | energy above the lowest (kJ/mol)
- 1: C4-C5-C6-C7 172°; C6-C7-C8-C9 178°; C8-C9-C10-C11 78°; C9-C10-C11-O12 -104°; C10-C11-O13-H27 -177° | 0.00
- 2: C4-C5-C6-C7 175°; C6-C7-C8-C9 179°; C8-C9-C10-C11 -146°; C9-C10-C11-O12 -15°; C10-C11-O13-H27 178° | 0.45
- 3: C4-C5-C6-C7 -4°; C6-C7-C8-C9 180°; C8-C9-C10-C11 -151°; C9-C10-C11-O12 -9°; C10-C11-O13-H27 179° | 0.51
- 4: C4-C5-C6-C7 180°; C6-C7-C8-C9 180°; C8-C9-C10-C11 -142°; C9-C10-C11-O12 -9°; C10-C11-O13-H27 179° | 0.53
- 5: C4-C5-C6-C7 -5°; C6-C7-C8-C9 177°; C8-C9-C10-C11 100°; C9-C10-C11-O12 -109°; C10-C11-O13-H27 -178° | 1.00

Cc1ccc(/C=C\C=C\CC(=O)O)cc1:

- 1: C4-C5-C6-C7 -141°; C6-C7-C8-C9 -177°; C8-C9-C10-C11 -132°; C9-C10-C11-O12 -11°; C10-C11-O13-H27 178° | 0.00
- 2: C4-C5-C6-C7 141°; C6-C7-C8-C9 175°; C8-C9-C10-C11 -116°; C9-C10-C11-O12 123°; C10-C11-O13-H27 180° | 1.34
- 3: C4-C5-C6-C7 142°; C6-C7-C8-C9 174°; C8-C9-C10-C11 6°; C9-C10-C11-O12 -99°; C10-C11-O13-H27 -179° | 5.08
- 4: C4-C5-C6-C7 36°; C6-C7-C8-C9 -171°; C8-C9-C10-C11 -24°; C9-C10-C11-O12 -27°; C10-C11-O13-H27 176° | 5.46

CC(=O)/C=C/C(=O)OCO:

- 1: C1-C2-C4-C5 -1°; C4-C5-C6-O7 -2°; C5-C6-O8-C9 -179°; C6-O8-C9-O10 -68°; O8-C9-O10-H18 74°; hydrogen bond O10-H···O7 2.23 Å | 0.00
- 2: C1-C2-C4-C5 -180°; C4-C5-C6-O7 -2°; C5-C6-O8-C9 -179°; C6-O8-C9-O10 -68°; O8-C9-O10-H18 74°; hydrogen bond O10-H···O7 2.22 Å | 0.56
- 3: C1-C2-C4-C5 1°; C4-C5-C6-O7 178°; C5-C6-O8-C9 -179°; C6-O8-C9-O10 -68°; O8-C9-O10-H18 74°; hydrogen bond O10-H···O7 2.22 Å | 1.04
- 4: C1-C2-C4-C5 178°; C4-C5-C6-O7 180°; C5-C6-O8-C9 179°; C6-O8-C9-O10 68°; O8-C9-O10-H18 -74°; hydrogen bond O10-H···O7 2.21 Å | 2.73

18
CC(=O)/C=C/C(=O)OCO conformer 1, 0.00 kJ/mol
C -1.7672 -1.4965 2.3317
C -0.2651 -1.5844 2.2739
O 0.3738 -2.2027 3.1014
C 0.4563 -0.8931 1.1745
C -0.1454 -0.2060 0.1990
C 0.6563 0.4506 -0.8585
O 1.8644 0.4561 -0.9133
O -0.1310 1.0535 -1.7595
C 0.5978 1.6974 -2.8256
O 1.3171 2.7849 -2.3820
H -2.2077 -1.9277 1.4328
H -2.0855 -0.4561 2.3894
H -2.1185 -2.0362 3.2046
H 1.5355 -0.9735 1.1945
H -1.2184 -0.0995 0.1335
H 1.2293 0.9419 -3.2905
H -0.1696 2.0502 -3.5032
H 2.0779 2.4410 -1.9029

18
CC(=O)/C=C/C(=O)OCO conformer 2, 0.56 kJ/mol
C -3.4972 1.1928 -0.6189
C -2.5934 0.1952 0.0486
O -3.0150 -0.7222 0.7203
C -1.1271 0.3925 -0.1601
C -0.2347 -0.4352 0.3870
C 1.2130 -0.2211 0.1725
O 1.6917 0.6544 -0.5141
O 1.9449 -1.1252 0.8345
C 3.3675 -0.9451 0.6801
O 3.7899 -1.2033 -0.6057
H -3.3220 1.1856 -1.6952
H -4.5343 0.9551 -0.4089
H -3.2637 2.1967 -0.2625
H -0.7874 1.2236 -0.7656
H -0.5488 -1.2700 0.9971
H 3.8070 -1.6840 1.3383
H 3.6035 0.0692 0.9990
H 3.5062 -0.4590 -1.1461

18
CC(=O)/C=C/C(=O)OCO conformer 3, 1.04 kJ/mol
C 1.4802 2.6054 -1.4838
C 0.6997 1.4531 -2.0582
O 0.5326 1.3256 -3.2546
C 0.1141 0.4425 -1.1391
C 0.2248 0.4947 0.1924
C -0.3477 -0.5197 1.1026
O -0.2077 -0.4732 2.3054
O -1.0196 -1.4892 0.4730
C -1.5883 -2.4724 1.3629
O -0.6236 -3.2260 1.9942
H 0.8490 3.2013 -0.8248
H 2.3225 2.2420 -0.8958
H 1.8420 3.2230 -2.2987
H -0.4218 -0.3638 -1.6210
H 0.7579 1.2865 0.6988
H -2.1593 -3.1243 0.7141
H -2.2290 -1.9432 2.0668
H -0.2256 -2.6627 2.6657

18
CC(=O)/C=C/C(=O)OCO conformer 4, 2.73 kJ/mol
C -1.3571 0.4099 3.2318
C -1.0549 -0.6603 2.2210
O -1.3125 -1.8296 2.4092
C -0.4074 -0.2011 0.9540
C -0.0669 -1.0749 0.0031
C 0.5773 -0.6898 -1.2685
O 0.8860 -1.4920 -2.1215
O 0.7832 0.6291 -1.3899
C 1.4400 0.9997 -2.6184
O 0.6453 0.7856 -3.7231
H -2.0080 1.1633 2.7868
H -1.8310 -0.0249 4.1052
H -0.4332 0.9135 3.5190
H -0.2194 0.8559 0.8222
H -0.2557 -2.1315 0.1315
H 2.3772 0.4471 -2.6674
H 1.6092 2.0651 -2.5231
H 0.6279 -0.1652 -3.8719

CC(=O)/C=C\C(=O)OCO:

- 1: C1-C2-C4-C5 84°; C4-C5-C6-O7 -2°; C5-C6-O8-C9 -178°; C6-O8-C9-O10 -68°; O8-C9-O10-H18 74°; hydrogen bond O10-H···O7 2.21 Å | 0.00
- 2: C1-C2-C4-C5 81°; C4-C5-C6-O7 -171°; C5-C6-O8-C9 180°; C6-O8-C9-O10 68°; O8-C9-O10-H18 -75°; hydrogen bond O10-H···O7 2.24 Å | 3.10
- 3: C1-C2-C4-C5 -173°; C4-C5-C6-O7 -103°; C5-C6-O8-C9 -175°; C6-O8-C9-O10 -70°; O8-C9-O10-H18 73°; hydrogen bond O10-H···O7 2.19 Å | 3.35

18
CC(=O)/C=C\C(=O)OCO conformer 1, 0.00 kJ/mol
C -1.2926 1.0805 2.0982
C -0.6108 -0.2558 2.1363
O 0.1848 -0.5759 2.9887
C -1.0465 -1.2830 1.1257
C -0.6106 -1.3859 -0.1315
C 0.3677 -0.4355 -0.6923
O 0.8237 0.5198 -0.1003
O 0.6974 -0.7507 -1.9502
C 1.6955 0.1177 -2.5255
O 1.2272 1.3988 -2.7206
H -0.8454 1.7386 2.8371
H -1.2129 1.5137 1.1041
H -2.3519 0.9431 2.3221
H -1.7448 -2.0211 1.5026
H -0.9402 -2.1862 -0.7768
H 2.5660 0.0882 -1.8716
H 1.9075 -0.3187 -3.4934
H 1.1861 1.8124 -1.8525

18
CC(=O)/C=C\C(=O)OCO conformer 2, 3.10 kJ/mol
C 1.3812 0.6439 -1.7101
C 0.0256 1.2462 -1.4773
O -0.1571 2.4286 -1.3020
C -1.1622 0.3294 -1.5906
C -1.6345 -0.5132 -0.6682
C -1.0513 -0.7388 0.6678
O -1.4221 -1.6176 1.4139
O -0.0667 0.1186 0.9725
C 0.5064 -0.0905 2.2783
O 1.2127 -1.2725 2.3501
H 1.4117 0.2135 -2.7125
H 1.5604 -0.1615 -1.0005
H 2.1438 1.4112 -1.6159
H -1.6907 0.4079 -2.5341
H -2.5137 -1.1085 -0.8655
H 1.1997 0.7317 2.4040
H -0.3059 -0.0470 3.0016
H 0.5627 -1.9815 2.3884

18
CC(=O)/C=C\C(=O)OCO conformer 3, 3.35 kJ/mol
C -2.2089 0.3548 2.2598
C -1.2913 0.0188 1.1179
O -1.3853 0.5477 0.0292
C -0.2507 -1.0125 1.3859
C 0.7091 -1.3012 0.5047
C 0.8282 -0.6634 -0.8396
O 0.4993 -1.2210 -1.8589
O 1.4158 0.5317 -0.7866
C 1.4378 1.2137 -2.0586
O 2.2904 0.6156 -2.9626
H -2.7573 -0.5379 2.5629
H -2.9042 1.1318 1.9608
H -1.6261 0.6832 3.1208
H -0.2902 -1.5398 2.3297
H 1.4386 -2.0717 0.7155
H 0.4084 1.2529 -2.4120
H 1.8217 2.2003 -1.8316
H 1.8649 -0.2030 -3.2374

O=C(/C=C/OC(F)(F)F)CBr:

- 1: O1-C2-C3-C4 -1°; C3-C4-O5-C6 177°; C4-O5-C6-F7 60°; O1-C2-C10-Br11 120° | 0.00
- 2: O1-C2-C3-C4 180°; C3-C4-O5-C6 179°; C4-O5-C6-F7 -61°; O1-C2-C10-Br11 -108° | 3.33
- 3: O1-C2-C3-C4 -179°; C3-C4-O5-C6 0°; C4-O5-C6-F7 -61°; O1-C2-C10-Br11 -108° | 8.49
- 4: O1-C2-C3-C4 -180°; C3-C4-O5-C6 -180°; C4-O5-C6-F7 -60°; O1-C2-C10-Br11 0° | 11.16
- 5: O1-C2-C3-C4 -179°; C3-C4-O5-C6 0°; C4-O5-C6-F7 -61°; O1-C2-C10-Br11 -1° | 16.27

15
O=C(/C=C/OC(F)(F)F)CBr conformer 1, 0.00 kJ/mol
O 1.0390 -1.5662 1.3221
C 0.3351 -0.6035 1.5451
C -0.2617 0.2273 0.4804
C -0.0024 -0.0767 -0.7887
O -0.5552 0.6655 -1.7972
C -0.1891 0.3126 -3.0554
F -0.5255 -0.9437 -3.3338
F -0.8062 1.1182 -3.8900
F 1.1237 0.4209 -3.2356
C 0.0067 -0.2178 2.9691
Br 0.6514 1.5795 3.3233
H -0.8892 1.0684 0.7355
H 0.6374 -0.9008 -1.0721
H -1.0666 -0.1953 3.1379
H 0.5025 -0.8884 3.6595

15
O=C(/C=C/OC(F)(F)F)CBr conformer 2, 3.33 kJ/mol
O -2.9269 -1.1333 -0.7023
C -1.8898 -0.5063 -0.6341
C -0.8552 -0.8779 0.3424
C 0.3013 -0.2281 0.4578
O 1.2057 -0.6230 1.4099
C 2.3637 0.0830 1.4457
F 3.0341 -0.0097 0.3013
F 2.1443 1.3771 1.6718
F 3.0991 -0.4043 2.4179
C -1.6850 0.6897 -1.5423
Br -0.3785 0.2819 -2.9223
H -1.0816 -1.7191 0.9814
H 0.6034 0.6009 -0.1656
H -2.6177 0.9055 -2.0482
H -1.3168 1.5634 -1.0133

15
O=C(/C=C/OC(F)(F)F)CBr conformer 3, 8.49 kJ/mol
O -1.6917 1.9858 -0.9804
C -1.0900 1.3641 -0.1289
C -0.2645 0.2038 -0.5036
C 0.3894 -0.5239 0.4037
O 1.1677 -1.6302 0.1928
C 1.3477 -2.1015 -1.0695
F 0.2015 -2.4606 -1.6371
F 1.9315 -1.2072 -1.8580
F 2.1248 -3.1590 -0.9784
C -1.2304 1.7750 1.3229
Br 0.4078 2.6046 1.9600
H -0.2412 -0.0127 -1.5599
H 0.3891 -0.3000 1.4582
H -1.4334 0.9375 1.9832
H -2.0084 2.5244 1.3949

15
O=C(/C=C/OC(F)(F)F)CBr conformer 4, 11.16 kJ/mol
O -2.3563 0.2469 -2.1155
C -1.5008 0.4445 -1.2848
C -0.6791 -0.6765 -0.7872
C 0.2785 -0.5411 0.1277
O 0.9853 -1.6469 0.5297
C 1.9403 -1.4277 1.4663
F 2.8679 -0.5755 1.0356
F 1.4276 -0.9183 2.5844
F 2.5065 -2.5799 1.7378
C -1.2163 1.8214 -0.7050
Br -2.3538 3.1824 -1.4365
H -0.8976 -1.6471 -1.2095
H 0.5580 0.3907 0.5978
H -1.3710 1.8148 0.3713
H -0.1892 2.1122 -0.9122

O=C(/C=C\OC(F)(F)F)CBr:

- 1: O1-C2-C3-C4 -168°; C3-C4-O5-C6 -169°; C4-O5-C6-F7 -61°; O1-C2-C10-Br11 -110° | 0.00
- 2: O1-C2-C3-C4 -180°; C3-C4-O5-C6 180°; C4-O5-C6-F7 -60°; O1-C2-C10-Br11 0° | 5.26
- 3: O1-C2-C3-C4 -1°; C3-C4-O5-C6 -179°; C4-O5-C6-F7 60°; O1-C2-C10-Br11 -120° | 5.75
- 4: O1-C2-C3-C4 -77°; C3-C4-O5-C6 5°; C4-O5-C6-F7 -173°; O1-C2-C10-Br11 -114° | 34.03

15
O=C(/C=C\OC(F)(F)F)CBr conformer 1, 0.00 kJ/mol
O 0.3206 -3.1208 -0.4981
C 0.2820 -1.9476 -0.1883
C -0.7480 -1.0749 -0.7909
C -0.8414 0.2545 -0.7680
O 0.0888 1.0453 -0.1392
C -0.2511 2.3504 0.0095
F -0.4427 2.9466 -1.1660
F 0.7359 2.9484 0.6370
F -1.3689 2.4922 0.7123
C 1.2753 -1.4091 0.8144
Br 0.3428 -0.9910 2.4667
H -1.5018 -1.6031 -1.3555
H -1.6392 0.7838 -1.2685
H 1.7516 -0.4908 0.4912
H 1.9961 -2.1840 1.0436

15
O=C(/C=C\OC(F)(F)F)CBr conformer 2, 5.26 kJ/mol
O 0.3365 -2.3718 2.0525
C 0.0674 -1.4809 1.2802
C 1.1735 -0.7452 0.6208
C 1.1227 0.2624 -0.2499
O -0.0658 0.7993 -0.6880
C 0.0440 1.8257 -1.5700
F 0.7112 2.8516 -1.0507
F 0.6808 1.4569 -2.6774
F -1.1718 2.2139 -1.8802
C -1.3550 -1.0770 0.9475
Br -2.6585 -2.1262 1.8888
H 2.1577 -1.0916 0.8999
H 2.0147 0.7121 -0.6606
H -1.5383 -1.1950 -0.1170
H -1.5190 -0.0342 1.2045

15
O=C(/C=C\OC(F)(F)F)CBr conformer 3, 5.75 kJ/mol
O -1.7448 -0.0610 -0.8357
C -0.6415 -0.0291 -1.3353
C 0.6146 0.0336 -0.5630
C 0.7037 0.0755 0.7684
O -0.3971 0.0408 1.5746
C -0.1444 0.1159 2.9050
F 0.4883 1.2437 3.2254
F -1.2946 0.0753 3.5345
F 0.6173 -0.8934 3.3230
C -0.4975 -0.0146 -2.8433
Br 0.5172 -1.5615 -3.4348
H 1.5476 0.0514 -1.1062
H 1.6564 0.1357 1.2752
H 0.0514 0.8585 -3.1856
H -1.4765 -0.0707 -3.3022

15
O=C(/C=C\OC(F)(F)F)CBr conformer 4, 34.03 kJ/mol
O -1.1200 -0.5360 1.6117
C -1.0806 -0.2714 0.4350
C -0.2741 -1.0660 -0.5440
C 1.0294 -1.0968 -0.8079
O 2.0924 -0.3784 -0.3065
C 1.9544 0.5023 0.7085
F 3.1097 1.1203 0.8473
F 1.0175 1.4223 0.4486
F 1.6431 -0.0837 1.8511
C -1.9159 0.8548 -0.1303
Br -3.2499 0.1270 -1.3425
H -0.8593 -1.7347 -1.1614
H 1.4143 -1.7613 -1.5638
H -1.3155 1.5439 -0.7156
H -2.4453 1.3576 0.6699